Heats of reaction, computed (gas phase, 298.15 K, from a machine-learned potential, ±0.8 kcal/mol):

| reaction | type | reaction enthalpy (kcal/mol) | Gibbs energy of reaction (kcal/mol) | log10 K |
| --- | --- | --- | --- | --- |
| COC(=O)c1cccc(C(=O)OC)c1 + ClCl → COC(=O)c1cccc(C(=O)OC)c1Cl + Cl | chlorination of the aromatic ring | -18.1 | -18.1 | 13.3 |
| COC(=O)c1cccc(C(=O)OC)c1 + C → COC(=O)c1cccc(C)c1 + COC=O | exchange of groups with methane | 9.5 | 6.2 | -4.5 |
| COC(=O)c1cccc(C(=O)OC)c1 + ClCl → COC(=O)c1ccc(Cl)c(C(=O)OC)c1 + Cl | chlorination of the aromatic ring | -23.9 | -23.7 | 17.4 |
| COC(=O)c1cccc(C(=O)OC)c1 + O[N+](=O)[O-] → COC(=O)c1cc(C(=O)OC)cc([N+](=O)[O-])c1 + O | nitration of the aromatic ring with nitric acid | -28.4 | -27.4 | 20.1 |
| COC(=O)c1cccc(C(=O)OC)c1 + O → CO + COC(=O)c1cccc(C(=O)O)c1 | hydrolysis of the C(=O)-O bond | 5.1 | 3.4 | -2.5 |
| COC(=O)c1cccc(C(=O)OC)c1 + ClCl → COC(=O)c1cccc(C(=O)OCCl)c1 + Cl | chlorination of a saturated carbon | -27.9 | -27.4 | 20.1 |
| COC(=O)c1cccc(C(=O)OC)c1 + O[N+](=O)[O-] → COC(=O)c1cccc(C(=O)OC)c1[N+](=O)[O-] + O | nitration of the aromatic ring with nitric acid | -19.1 | -17.6 | 12.9 |
| COC(=O)c1cccc(C=O)c1 + NO → COC(=O)c1cccc(C=NO)c1 + O | oxime formation | -12.7 | -11.4 | 8.4 |
| COC(=O)c1cccc(C=O)c1 + ClCl → COC(=O)c1cccc(C=O)c1Cl + Cl | chlorination of the aromatic ring | -21.6 | -21.1 | 15.5 |
| COC(=O)c1cccc(C=O)c1 + [H][H] → COC(=O)c1cccc(CO)c1 | hydrogenation of the C=O bond | -14.2 | -5.8 | 4.3 |
| COC(=O)c1cccc(C=O)c1 + CN → CN=Cc1cccc(C(=O)OC)c1 + O | imine formation with methylamine | -5.6 | -4.3 | 3.2 |
| COC(=O)c1cccc(C=O)c1 + O[N+](=O)[O-] → COC(=O)c1ccc([N+](=O)[O-])c(C=O)c1 + O | nitration of the aromatic ring with nitric acid | -23.4 | -22.0 | 16.1 |
| COC(=O)c1cccc(C=O)c1 + O[N+](=O)[O-] → COC(=O)c1cc(C=O)cc([N+](=O)[O-])c1 + O | nitration of the aromatic ring with nitric acid | -27.9 | -26.5 | 19.4 |
| COC(=O)c1cccc(C=O)c1 + C → C=O + COC(=O)c1cccc(C)c1 | exchange of groups with methane | 12.0 | 10.0 | -7.3 |
| COC(=O)c1cccc(C=O)c1 + ClCl → O=Cc1cccc(C(=O)OCCl)c1 + Cl | chlorination of a saturated carbon | -27.8 | -26.9 | 19.7 |